# Isomers (computed, isolated molecules, 298.15 K)

## C11H12N2O3 (±0.3 kcal/mol)

isomer,relative enthalpy (kcal/mol)
CO[C@@H]1C(=O)NC(=O)[C@H]1c1ccc(N)cc1,0.0
CO[C@@H]1C(=O)NC(=O)[C@@H]1c1ccc(N)cc1,1.8

## C11H17NO4S (±0.7 kcal/mol)

isomer,relative enthalpy (kcal/mol)
COc1cc(C(C)(C)S(N)(=O)=O)ccc1CO,0.0
O=C(N[C@@H]1C[C@@H]2OCS[C@@H]2C1)O[C@@H]1CC[C@H]1O,0.4
COC(Cc1ccc(N)cc1)(OC)S(C)(=O)=O,14.9
C=C(C(C)=O)C(=O)[C@@]1(C[C@H](O)CO)CNCS1,16.2
C#C[C@@H]1C[C@@H]2CCC[C@@H](O)N[C@]2(S(C)(=O)=O)O1,41.4

## C6H6ClNO (±0.19 kcal/mol)

isomer,relative enthalpy (kcal/mol)
C#CC[C@@H]1C(=O)N[C@H]1Cl,0.0
C#CC[C@@H]1C(=O)N[C@@H]1Cl,0.7

## C8H11NO (±0.2 kcal/mol)

isomer,relative enthalpy (kcal/mol)
N#CC[C@@H]1C=CCC[C@H]1O,0.0
N#CC[C@@H]1C=CCC[C@@H]1O,1.0

## C13H14O4 (±0.3 kcal/mol)

isomer,relative enthalpy (kcal/mol)
COc1ccc(/C=C/C(=O)OCC(C)=O)cc1,0.0
COc1ccc(/C=C\C(=O)OCC(C)=O)cc1,4.5

## C7H12N2O3 (±0.2 kcal/mol)

isomer,relative enthalpy (kcal/mol)
C#C[C@]1(O)CN[C@@](O)(CO)NC1,0.0
C#C[C@]1(O)CN[C@](O)(CO)NC1,2.1

## C12H19O2P (±0.2 kcal/mol)

isomer,relative enthalpy (kcal/mol)
Cc1ccc(C[C@@H](O)[C@H](O)P(C)C)cc1,0.0
Cc1ccc(C[C@@H](O)[C@@H](O)P(C)C)cc1,0.9

## C9H13NO (±0.2 kcal/mol)

isomer,relative enthalpy (kcal/mol)
CC(=O)[C@H]1CC[C@H](C#N)CC1,0.0
CC(=O)[C@H]1CC[C@@H](C#N)CC1,0.3